One bond to hydrogen stretched or pressed, calculated positions (bohr) and forces (hartree/bohr, ±0.00018). Atoms in the order of the SMILES, hydrogens last

molecule	bond	relaxed length (bohr)	length (bohr)	force on H, away from its neighbour (hartree/bohr)	energy above the relaxed shape (hartree)
N#Cc1ccc([C@@H]2C[C@H]2/C=C/C2CC2)cc1	C9–H22	2.047	2.251	-0.0531	0.0060
FC[C@@H]1C[C@H]1Br	C2–H7	2.060	1.895	0.0718	0.0054
C=C(C)[C@@H]1C[C@@H]1/C=C\C(F)F	C1–H13	2.044	2.247	-0.0540	0.0061
O=CC[SiH2][C@@H]1CO1	C5–H13	2.054	2.466	-0.0761	0.0194
C=CCCO/C=C\Cc1ccccc1	C8–H25	2.062	2.679	-0.0855	0.0359
FC(F)(F)OCC=C=CS	C6–H12	2.061	2.679	-0.0856	0.0360

N#Cc1ccc([C@@H]2C[C@H]2/C=C/C2CC2)cc1

Positions:
N1 -13.100 1.455 1.710
C2 -10.938 1.710 1.488
C3 -8.260 2.028 1.211
C4 -6.601 0.586 2.675
C5 -4.018 0.899 2.391
C6 -3.039 2.642 0.660
C7 -0.254 2.895 0.415
C8 0.973 3.865 -1.943
C9 1.176 1.097 -1.304
C10 3.596 0.029 -0.444
C11 4.334 -2.346 -0.875
C12 6.740 -3.434 -0.003
C13 6.806 -6.161 0.828
C14 8.032 -5.404 -1.607
C15 -4.718 4.077 -0.775
C16 -7.314 3.778 -0.514
H17 -7.347 -0.769 4.007
H18 -2.732 -0.228 3.510
H19 0.714 3.320 2.167
H20 2.655 5.003 -1.737
H21 -0.221 4.369 -3.518
H22 -0.119 -0.285 -2.520
H23 4.823 1.285 0.620
H24 3.100 -3.597 -1.937
H25 7.961 -2.149 1.015
H26 8.006 -6.640 2.404
H27 5.055 -7.202 0.731
H28 7.106 -5.932 -3.347
H29 10.070 -5.370 -1.690
H30 -3.996 5.457 -2.095
H31 -8.605 4.900 -1.629

Forces:
N1 -0.0005 -0.0001 0.0001
C2 0.0007 0.0001 -0.0001
C3 -0.0003 0.0001 -0.0001
C4 0.0003 -0.0001 0.0000
C5 -0.0007 0.0000 0.0000
C6 -0.0002 0.0001 0.0002
C7 -0.0005 -0.0007 -0.0006
C8 -0.0004 -0.0006 -0.0006
C9 -0.0281 -0.0299 -0.0265
C10 -0.0018 -0.0016 -0.0013
C11 0.0008 -0.0004 0.0004
C12 -0.0003 0.0006 -0.0001
C13 0.0001 -0.0001 0.0002
C14 0.0005 0.0000 -0.0002
C15 -0.0006 -0.0003 0.0002
C16 0.0008 0.0001 0.0000
H17 0.0001 0.0002 0.0000
H18 0.0002 0.0000 0.0001
H19 0.0000 -0.0002 0.0001
H20 0.0000 -0.0002 -0.0001
H21 0.0000 0.0002 0.0000
H22 0.0306 0.0324 0.0288
H23 0.0000 0.0005 0.0001
H24 -0.0002 0.0000 -0.0001
H25 0.0000 -0.0001 0.0000
H26 0.0000 0.0000 0.0000
H27 -0.0004 -0.0001 -0.0001
H28 0.0000 0.0000 0.0000
H29 -0.0002 0.0000 0.0000
H30 0.0000 0.0002 -0.0002
H31 0.0000 -0.0001 0.0000

FC[C@@H]1C[C@H]1Br

Positions:
F1 2.068 -2.910 -1.475
C2 -0.488 -2.333 -1.599
C3 -1.003 0.094 -0.233
C4 0.909 2.204 -0.262
C5 0.457 0.712 2.095
Br6 -1.251 2.262 4.869
H7 -1.432 -3.778 -0.817
H8 -0.991 -2.183 -3.590
H9 -2.969 0.652 -0.240
H10 2.682 1.871 -1.213
H11 0.198 4.113 -0.326
H12 1.902 -0.577 2.726

Forces:
F1 0.0022 0.0000 -0.0001
C2 0.0323 0.0519 -0.0289
C3 0.0013 0.0012 -0.0006
C4 -0.0005 0.0000 0.0000
C5 -0.0003 0.0001 0.0004
Br6 0.0001 -0.0001 -0.0001
H7 -0.0355 -0.0547 0.0300
H8 0.0005 0.0013 -0.0007
H9 -0.0002 0.0002 0.0000
H10 0.0001 0.0000 -0.0001
H11 0.0000 0.0001 0.0002
H12 0.0000 0.0000 0.0000

C=C(C)[C@@H]1C[C@@H]1/C=C\C(F)F

Positions:
C1 -3.705 -3.592 -1.620
C2 -2.594 -1.380 -2.094
C3 -4.034 1.058 -2.200
C4 0.167 -1.137 -2.562
C5 2.058 -2.938 -1.509
C6 1.931 -0.282 -0.448
C7 0.899 0.058 2.107
C8 1.584 1.779 3.824
C9 3.571 3.720 3.461
F10 2.561 6.078 3.731
F11 5.370 3.499 5.296
H12 -2.640 -5.335 -1.569
H13 -5.919 -3.717 -1.258
H14 -6.045 0.760 -1.904
H15 -3.769 1.978 -4.028
H16 -3.335 2.364 -0.763
H17 0.629 -0.306 -4.375
H18 1.375 -4.428 -0.293
H19 3.682 -3.423 -2.643
H20 3.423 0.982 -1.029
H21 -0.597 -1.244 2.619
H22 0.668 1.835 5.651
H23 4.524 3.657 1.644

Forces:
C1 -0.0492 -0.0032 0.0081
C2 -0.0025 0.0014 0.0002
C3 0.0006 0.0007 -0.0004
C4 0.0000 -0.0006 0.0004
C5 0.0004 0.0002 -0.0003
C6 -0.0001 -0.0003 -0.0004
C7 0.0002 0.0008 0.0005
C8 -0.0005 -0.0006 0.0001
C9 0.0007 0.0004 0.0003
F10 -0.0001 0.0000 0.0000
F11 -0.0004 -0.0001 -0.0004
H12 -0.0017 -0.0005 0.0003
H13 0.0532 0.0029 -0.0086
H14 -0.0001 -0.0002 0.0001
H15 0.0000 -0.0002 0.0004
H16 -0.0001 -0.0001 -0.0001
H17 -0.0001 0.0000 -0.0001
H18 0.0000 0.0000 0.0001
H19 0.0000 -0.0001 0.0000
H20 0.0000 -0.0001 0.0000
H21 -0.0002 -0.0002 0.0000
H22 0.0000 -0.0001 -0.0002
H23 0.0001 -0.0001 0.0000

O=CC[SiH2][C@@H]1CO1

Positions:
O1 3.735 1.428 -2.641
C2 2.136 2.538 -1.447
C3 1.637 2.090 1.300
Si4 -1.546 0.677 2.029
C5 -2.161 -2.109 -0.033
C6 -0.150 -3.287 -1.552
O7 -1.811 -1.512 -2.694
H8 0.945 3.982 -2.367
H9 3.134 0.906 2.075
H10 1.657 3.911 2.278
H11 -1.593 -0.046 4.723
H12 -3.541 2.572 1.565
H13 -4.154 -3.502 0.376
H14 -0.413 -5.217 -2.175
H15 1.791 -2.660 -1.370

Forces:
O1 0.0000 -0.0002 -0.0002
C2 -0.0001 0.0004 0.0001
C3 0.0003 -0.0007 -0.0003
Si4 -0.0030 -0.0004 0.0009
C5 -0.0565 -0.0389 0.0061
C6 -0.0011 -0.0032 0.0006
O7 -0.0018 0.0003 0.0048
H8 0.0000 -0.0001 0.0000
H9 -0.0001 0.0001 -0.0001
H10 -0.0002 0.0002 0.0001
H11 0.0001 -0.0002 -0.0003
H12 0.0003 -0.0002 -0.0001
H13 0.0618 0.0429 -0.0118
H14 0.0001 0.0000 0.0000
H15 0.0001 0.0001 0.0001

C=CCCO/C=C\Cc1ccccc1

Positions:
C1 7.287 0.243 -4.294
C2 4.958 1.014 -3.729
C3 4.179 3.730 -3.605
C4 3.364 4.511 -0.972
O5 1.226 3.033 -0.290
C6 0.479 3.317 2.158
C7 -1.784 2.556 2.958
C8 -3.741 1.382 1.279
C9 -3.830 -1.464 1.509
C10 -6.050 -2.712 2.168
C11 -6.117 -5.335 2.359
C12 -3.954 -6.744 1.887
C13 -1.723 -5.513 1.227
C14 -1.662 -2.897 1.046
H15 8.773 1.582 -4.728
H16 7.769 -1.741 -4.349
H17 3.509 -0.368 -3.304
H18 2.604 4.076 -4.892
H19 5.743 4.941 -4.188
H20 2.863 6.516 -0.926
H21 4.892 4.181 0.383
H22 1.870 4.138 3.419
H23 -2.175 2.735 4.954
H24 -5.599 2.143 1.742
H25 -3.213 2.044 -1.263
H26 -7.742 -1.623 2.533
H27 -7.856 -6.273 2.881
H28 -4.000 -8.780 2.036
H29 -0.028 -6.598 0.863
H30 0.079 -1.940 0.551

Forces:
C1 0.0003 0.0001 -0.0002
C2 0.0003 -0.0003 -0.0002
C3 -0.0004 0.0003 0.0003
C4 0.0004 0.0007 0.0005
O5 0.0006 0.0004 0.0011
C6 0.0013 -0.0003 -0.0012
C7 0.0008 0.0004 -0.0081
C8 0.0130 0.0139 -0.0635
C9 0.0026 0.0034 -0.0055
C10 -0.0002 0.0010 -0.0003
C11 0.0003 -0.0004 0.0004
C12 -0.0002 0.0004 0.0000
C13 0.0006 0.0000 0.0004
C14 0.0008 -0.0007 0.0005
H15 -0.0003 -0.0003 0.0000
H16 -0.0001 0.0003 0.0001
H17 -0.0001 -0.0001 0.0001
H18 0.0001 0.0000 0.0000
H19 0.0000 -0.0001 0.0000
H20 0.0001 -0.0004 -0.0001
H21 0.0000 0.0000 -0.0002
H22 -0.0001 0.0001 0.0001
H23 -0.0014 -0.0001 0.0000
H24 0.0006 0.0016 -0.0050
H25 -0.0173 -0.0203 0.0812
H26 -0.0005 0.0002 0.0000
H27 0.0000 0.0002 -0.0001
H28 0.0000 -0.0002 -0.0001
H29 -0.0005 0.0003 0.0000
H30 -0.0006 0.0000 -0.0003

FC(F)(F)OCC=C=CS

Positions:
F1 -0.423 -4.913 -4.365
C2 0.566 -2.588 -4.515
F3 2.594 -2.695 -5.960
F4 -1.163 -1.147 -5.670
O5 1.238 -1.673 -2.257
C6 -0.818 -1.362 -0.493
C7 0.333 -0.721 2.003
C8 -0.233 1.349 3.233
C9 -0.792 3.433 4.429
S10 0.811 6.338 4.143
H11 -2.061 0.140 -1.141
H12 -2.179 -3.665 -0.354
H13 1.661 -2.068 2.789
H14 -2.358 3.500 5.743
H15 2.508 5.544 2.447

Forces:
F1 0.0016 0.0011 -0.0013
C2 -0.0033 -0.0026 -0.0020
F3 0.0006 0.0004 0.0002
F4 0.0007 -0.0001 0.0004
O5 -0.0067 -0.0023 0.0064
C6 -0.0298 -0.0605 0.0041
C7 -0.0016 -0.0061 -0.0019
C8 -0.0008 0.0001 -0.0010
C9 -0.0001 0.0006 0.0002
S10 -0.0002 -0.0001 0.0000
H11 -0.0032 -0.0048 -0.0009
H12 0.0426 0.0741 -0.0040
H13 0.0001 0.0004 -0.0002
H14 0.0002 -0.0001 0.0000
H15 0.0000 -0.0001 0.0000